Geometry (calculated, isolated molecules, Å, at the energy minimum):

24
C9H9NO5
O -0.246 1.282 -1.513
O -0.094 1.915 1.176
H -1.730 2.984 2.888
C 2.564 -0.943 -1.956
H -1.988 2.214 -1.199
H -3.225 2.037 3.135
C -1.170 1.699 0.693
C 0.531 0.184 -1.317
H 2.923 -2.848 -0.982
O 1.542 -3.954 0.627
C 1.102 -1.919 -0.364
H -2.046 0.488 -0.846
O -0.262 -2.910 1.212
C -1.429 1.386 -0.769
C -2.211 2.019 2.756
C 2.272 -1.997 -1.094
H 3.471 -0.967 -2.541
C 1.706 0.137 -2.070
H 1.925 0.961 -2.732
H -1.626 1.253 3.257
C 0.216 -0.853 -0.449
N 0.769 -3.011 0.562
O -2.329 1.711 1.359
H -0.666 -0.867 0.168
SMILES: COC(=O)COc1cccc([N+](=O)[O-])c1

34
C13H18O3
H -1.452 1.643 -3.035
C 0.104 -0.008 1.194
H -0.814 -2.056 -3.209
H 1.909 -0.416 6.492
H -1.253 0.373 4.289
C -1.125 -1.049 -3.491
O 1.050 -0.213 4.684
H 3.008 0.206 5.229
C -2.313 0.622 2.427
C 0.005 0.035 2.587
H -3.090 0.791 0.425
H 0.236 2.122 -3.243
H -2.072 -0.835 -3.000
H -3.255 0.865 2.897
H 2.035 0.357 -3.518
H -1.285 -1.034 -4.570
C -0.513 1.376 -3.517
C 1.259 -0.364 -3.781
H 0.508 -1.064 -1.300
C 2.218 -0.504 5.457
H 2.570 -1.510 5.244
C 0.174 -0.065 -1.601
H 0.947 0.658 -1.323
H 1.141 -0.351 -4.864
C -1.195 0.347 3.213
C -2.230 0.583 1.046
H 1.606 -1.358 -3.493
H -0.655 1.422 -4.597
C 1.240 -0.272 3.357
O 2.304 -0.546 2.855
C -1.018 0.267 0.423
H 1.060 -0.254 0.759
O -1.039 0.253 -0.932
C -0.065 -0.023 -3.103
SMILES: COC(=O)c1cccc(OCC(C)(C)C)c1

27
C11H12O4
O -0.269 3.419 -0.070
C 0.333 -0.297 -1.563
C -0.863 -1.593 1.776
C 0.380 2.690 -0.785
C -0.322 1.950 -1.919
C -0.277 -0.330 -0.315
O 0.363 0.801 -2.373
H 0.424 -3.540 0.543
H -0.354 2.626 -2.774
C 1.864 2.509 -0.652
H 2.084 1.482 -0.362
H 1.442 -1.373 -3.037
C 0.408 -2.643 -0.059
C -2.052 -0.458 3.430
H 1.515 -3.465 -1.704
O -1.438 -0.436 2.138
H -1.346 1.725 -1.619
C -0.233 -1.513 0.430
H 2.351 2.679 -1.612
O -0.859 -2.578 2.472
H -0.780 0.528 0.102
C 1.014 -2.593 -1.311
H -2.843 -1.202 3.459
H -2.453 0.538 3.576
H 2.243 3.196 0.097
C 0.980 -1.429 -2.062
H -1.315 -0.693 4.193
SMILES: COC(=O)c1cccc(OCC(C)=O)c1